Bond dissociation enthalpies, calculated (gas phase, 298.15 K, ±2 kJ/mol)

CC(=O)c1c[nH]c(Br)n1

bond: radicals formed; bond dissociation enthalpy (kJ/mol)
C-C: [CH3] + O=[C]c1c[nH]c(Br)n1; 369
C-C: C[C]=O + Brc1n[c]c[nH]1; 442
C-Br: CC(=O)c1c[nH][c]n1 + [Br]; 350
C-H: [CH2]C(=O)c1c[nH]c(Br)n1 + [H]; 401
C-H: CC(=O)c1[c][nH]c(Br)n1 + [H]; 510
N-H: CC(=O)C1=C[N]C(Br)=N1 + [H]; 395

CC(=O)c1c[nH]c(C#N)n1

C-C: [CH3] + N#Cc1nc([C]=O)c[nH]1; 373
C-C: C[C]=O + N#Cc1n[c]c[nH]1; 440
C-C: CC(=O)c1c[nH][c]n1 + [C]#N; 560
C-H: [CH2]C(=O)c1c[nH]c(C#N)n1 + [H]; 401
C-H: CC(=O)c1[c][nH]c(C#N)n1 + [H]; 512
N-H: CC(=O)C1=C[N]C(C#N)=N1 + [H]; 410